**Calculated proton affinities of CC(=O)CCCC(C)=O (gas phase, 298.15 K, ±0.5 kcal/mol)**

ion formed           atom  proton affinity (kcal/mol)
CC(=O)CCCC(C)=[OH+]  O     216.8